## Electron affinities of radicals, computed (gas phase, 298.15 K, machine-learned potential, ±0.02 eV)

radical	anion	electron affinity (eV)
COCC(F)C[CH]C(=O)O	COCC(F)C[CH-]C(=O)O	1.889
COCC(F)CCC([O])=O	COCC(F)CCC(=O)[O-]	3.615
COc1ccc(C(F)[CH]C=O)cc1	COc1ccc(C(F)[CH-]C=O)cc1	2.375
COc1ccc(C(F)CC[O])cc1	COc1ccc(C(F)CC[O-])cc1	2.313
COc1ccc(C[C](F)C#N)cc1	COc1ccc(C[C-](F)C#N)cc1	1.571